**Proton affinities of CN(c1ccn[nH]1)C1CC(C(C)(C)C)CNCCC1N (calculated, isolated molecules, 298.15 K, from a machine-learned potential, ±0.03 eV)**

ion formed	atom	proton affinity (eV)
CN(c1cc[nH+][nH]1)C1CC(C(C)(C)C)CNCCC1N	N	10.554
CN(c1ccn[nH]1)C1CC(C(C)(C)C)C[NH2+]CCC1N	N	10.140
C[NH+](c1ccn[nH]1)C1CC(C(C)(C)C)CNCCC1N	N	10.044
CN(c1ccn[nH]1)C1CC(C(C)(C)C)CNCCC1[NH3+]	N	9.898